Enthalpies of homolysis, computed (isolated molecules, 298.15 K, ±1.9 kJ/mol)

C=CCC(=O)NCO:

bond: radicals formed | enthalpy of homolysis (kJ/mol)
C-H: [CH]=CCC(=O)NCO + hydrogen atom ([H]) | 466
N-H: C=CCC(=O)[N]CO + hydrogen atom ([H]) | 458
C-H: C=[C]CC(=O)NCO + hydrogen atom ([H]) | 453
O-H: C=CCC(=O)NC[O] + hydrogen atom ([H]) | 451
C-N: C=CCC([NH])=O + [CH2]O | 417
C-N: C=CC[C]=O + [NH]CO | 412
C-H: C=CCC(=O)N[CH]O + hydrogen atom ([H]) | 407
C-C: vinyl radical ([CH]=C) + [CH2]C(=O)NCO | 407
C-O: [CH2]NC(=O)CC=C + hydroxyl radical ([OH]) | 388
C-H: C=C[CH]C(=O)NCO + hydrogen atom ([H]) | 344
C-C: allyl radical ([CH2]C=C) + O=[C]NCO | 313

C#Cc1cocc1O:

C-C: [C]#C + Oc1[c]coc1 | 622
C-H: [C]#Cc1cocc1O + hydrogen atom ([H]) | 536
C-H: C#Cc1co[c]c1O + hydrogen atom ([H]) | 510
C-H: C#Cc1[c]occ1O + hydrogen atom ([H]) | 503
C-O: C#Cc1[c]coc1 + hydroxyl radical ([OH]) | 484
O-H: C#Cc1cocc1[O] + hydrogen atom ([H]) | 349

C=CC(=O)CC#N:

C-C: [CH2]C(=O)C=C + [C]#N | 470
C-H: [CH]=CC(=O)CC#N + hydrogen atom ([H]) | 463
C-H: C=[C]C(=O)CC#N + hydrogen atom ([H]) | 451
C-C: vinyl radical ([CH]=C) + N#CC[C]=O | 407
C-H: C=CC(=O)[CH]C#N + hydrogen atom ([H]) | 371
C-C: C=C[C]=O + [CH2]C#N | 310